## Isomers (computed, gas phase, 298.15 K, from a machine-learned potential, ±0.2 kcal/mol)

### C8H13NO

isomer            ΔH relative to the lowest isomer listed (kcal/mol)
C#CCC/N=C(\CC)OC  0.0
C#CCC/N=C(/CC)OC  3.8

### C12H11NO2

isomer                        ΔH relative to the lowest isomer listed (kcal/mol)
C/C(=C/c1ccc(C#N)cc1)CC(=O)O  0.0
C/C(=C\c1ccc(C#N)cc1)CC(=O)O  0.5